**Reaction thermochemistry (computed, isolated molecules, 298.15 K, from a machine-learned potential, ±0.02 eV)**

reaction: reaction enthalpy (eV)
NCCC=C=O + ClCl = NCC(Cl)C=C=O + Cl: -1.336
O=C=C(Br)CCO = C=CC(Br)=C=O + O: 0.234
O=C=C(CCl)CBr + Cl = O=C=C(CCl)CCl + Br: 0.112
O=C=C(CS)CC(=O)O + ClCl = O=C=C(CC(=O)O)C(S)Cl + Cl: -1.158
O=C=C(Cl)CC(=O)O + C = CC(=O)O + CC(Cl)=C=O: -0.020
O=C=C(Cl)CCF + ClCl = O=C=C(Cl)C(Cl)CF + Cl: -1.202
O=C=C(O)CC1CCC1 + ClCl = O=C=C(O)CC1(Cl)CCC1 + Cl: -1.505
O=C=C(S)C[N+](=O)[O-] + C = CC(S)=C=O + C[N+](=O)[O-]: 0.152